**Bond dissociation enthalpies (computed, isolated molecules, 298.15 K, from a machine-learned potential, ±0.02 eV)**

NC(=O)CC=CC(=O)CO

bond: radicals formed | bond dissociation enthalpy (eV)
N-H: [NH]C(=O)CC=CC(=O)CO + hydrogen atom, [H] | 4.942
C-H: NC(=O)CC=[C]C(=O)CO + hydrogen atom, [H] | 4.755
O-H: NC(=O)CC=CC(=O)C[O] + hydrogen atom, [H] | 4.712
C-H: NC(=O)C[C]=CC(=O)CO + hydrogen atom, [H] | 4.662
C-C: [CH]=CCC(N)=O + O=[C]CO | 4.376
C-N: amino radical, [NH2] + O=[C]CC=CC(=O)CO | 4.372
C-C: [CH2]C(N)=O + [CH]=CC(=O)CO | 4.304
C-O: [CH2]C(=O)C=CCC(N)=O + hydroxyl radical, [OH] | 3.872
C-C: NC(=O)CC=C[C]=O + [CH2]O | 3.637
C-H: NC(=O)[CH]C=CC(=O)CO + hydrogen atom, [H] | 3.564
C-H: NC(=O)CC=CC(=O)[CH]O + hydrogen atom, [H] | 3.426
C-C: N[C]=O + [CH2]C=CC(=O)CO | 3.061

C=CC(C)CCC=O

C-H: [CH]=CC(C)CCC=O + hydrogen atom, [H] | 4.842
C-H: C=[C]C(C)CCC=O + hydrogen atom, [H] | 4.673
C-H: [CH2]C(C=C)CCC=O + hydrogen atom, [H] | 4.424
C-H: C=CC(C)[CH]CC=O + hydrogen atom, [H] | 4.334
C-C: vinyl radical, [CH]=C + C[CH]CCC=O | 4.318
C-H: C=CC(C)C[CH]C=O + hydrogen atom, [H] | 3.943
C-H: C=CC(C)CC[C]=O + hydrogen atom, [H] | 3.871
C-C: [CH2]CC(C)C=C + formyl radical, [CH]=O | 3.649
C-H: C=C[C](C)CCC=O + hydrogen atom, [H] | 3.633
C-C: [CH2]C(C)C=C + [CH2]C=O | 3.632
C-C: C=C[CH]CCC=O + methyl radical, [CH3] | 3.278
C-C: C=C[CH]C + [CH2]CC=O | 3.212

CCc1cnccc1Br

C-H: CCc1cnc[c]c1Br + hydrogen atom, [H] | 4.948
C-H: CCc1cn[c]cc1Br + hydrogen atom, [H] | 4.672
C-H: CCc1[c]nccc1Br + hydrogen atom, [H] | 4.639
C-C: ethyl radical, [CH2]C + Brc1[c]cncc1 | 4.557
C-H: [CH2]Cc1cnccc1Br + hydrogen atom, [H] | 4.435
C-H: C[CH]c1cnccc1Br + hydrogen atom, [H] | 3.829
C-Br: CCc1[c]ccnc1 + bromine atom, [Br] | 3.543
C-C: methyl radical, [CH3] + [CH2]c1cnccc1Br | 3.393

CSc1c[nH]c(-c2ccccc2)n1

C-C: CSc1c[nH][c]n1 + phenyl radical, [c]1ccccc1 | 5.395
C-H: CSc1[c][nH]c(-c2ccccc2)n1 + hydrogen atom, [H] | 5.036
C-H: CSc1c[nH]c(-c2cc[c]cc2)n1 + hydrogen atom, [H] | 4.902
C-H: CSc1c[nH]c(-c2c[c]ccc2)n1 + hydrogen atom, [H] | 4.889
C-H: CSc1c[nH]c(-c2[c]cccc2)n1 + hydrogen atom, [H] | 4.827
C-H: [CH2]Sc1c[nH]c(-c2ccccc2)n1 + hydrogen atom, [H] | 4.106
C-S: C[S] + [c]1c[nH]c(-c2ccccc2)n1 | 3.965
N-H: CSC1=C[N]C(c2ccccc2)=N1 + hydrogen atom, [H] | 3.489
C-S: methyl radical, [CH3] + [S]c1c[nH]c(-c2ccccc2)n1 | 2.809

CC(=O)OC1CCCC1Cl

C-O: acetyl radical, C[C]=O + [O]C1CCCC1Cl | 4.294
C-H: [CH2]C(=O)OC1CCCC1Cl + hydrogen atom, [H] | 4.278
C-H: CC(=O)OC1[CH]CCC1Cl + hydrogen atom, [H] | 4.233
C-H: CC(=O)OC1C[CH]CC1Cl + hydrogen atom, [H] | 4.228
C-H: CC(=O)OC1CC[CH]C1Cl + hydrogen atom, [H] | 4.171
C-H: CC(=O)O[C]1CCCC1Cl + hydrogen atom, [H] | 4.144
C-H: CC(=O)OC1CCC[C]1Cl + hydrogen atom, [H] | 4.140
C-C: methyl radical, [CH3] + O=[C]OC1CCCC1Cl | 4.084
C-O: CC([O])=O + ClC1[CH]CCC1 | 3.728
C-Cl: CC(=O)OC1[CH]CCC1 + chlorine atom, [Cl] | 3.622

COCC=C[N+](=O)[O-]

C-H: COCC=[C][N+](=O)[O-] + hydrogen atom, [H] | 5.119
C-H: COC[C]=C[N+](=O)[O-] + hydrogen atom, [H] | 4.873
C-C: [CH2]OC + [CH]=C[N+](=O)[O-] | 4.390
C-H: [CH2]OCC=C[N+](=O)[O-] + hydrogen atom, [H] | 4.216
C-O: methyl radical, [CH3] + [O]CC=C[N+](=O)[O-] | 3.695
C-H: CO[CH]C=C[N+](=O)[O-] + hydrogen atom, [H] | 3.366
C-N: [CH]=CCOC + O=[N+][O-] | 3.156
C-O: methoxy radical, C[O] + [CH2]C=C[N+](=O)[O-] | 3.030

CCC1CC(NN)CCN1

C-H: CCC1[CH]C(NN)CCN1 + hydrogen atom, [H] | 4.392
C-H: CCC1CC(NN)[CH]CN1 + hydrogen atom, [H] | 4.392
C-H: [CH2]CC1CC(NN)CCN1 + hydrogen atom, [H] | 4.380
C-H: C[CH]C1CC(NN)CCN1 + hydrogen atom, [H] | 4.286
N-H: CCC1CC(NN)CC[N]1 + hydrogen atom, [H] | 4.130
C-H: CCC1CC(NN)C[CH]N1 + hydrogen atom, [H] | 3.980
C-H: CCC1C[C](NN)CCN1 + hydrogen atom, [H] | 3.979
C-H: CC[C]1CC(NN)CCN1 + hydrogen atom, [H] | 3.958
C-C: methyl radical, [CH3] + [CH2]C1CC(NN)CCN1 | 3.890
C-C: ethyl radical, [CH2]C + NNC1C[CH]NCC1 | 3.560
N-H: CCC1CC(N[NH])CCN1 + hydrogen atom, [H] | 3.539
N-H: CCC1CC([N]N)CCN1 + hydrogen atom, [H] | 3.454
C-N: CCC1C[CH]CCN1 + [NH]N | 2.933
N-N: CCC1CC([NH])CCN1 + amino radical, [NH2] | 2.815

CC(=O)Oc1ccc(S(C)(=O)=O)nc1

C-H: CC(=O)Oc1c[c]c(S(C)(=O)=O)nc1 + hydrogen atom, [H] | 5.021
C-H: CC(=O)Oc1[c]cc(S(C)(=O)=O)nc1 + hydrogen atom, [H] | 4.911
C-H: CC(=O)Oc1[c]nc(S(C)(=O)=O)cc1 + hydrogen atom, [H] | 4.732
C-H: [CH2]S(=O)(=O)c1ccc(OC(C)=O)cn1 + hydrogen atom, [H] | 4.545
C-O: CC([O])=O + CS(=O)(=O)c1cc[c]cn1 | 4.339
C-H: [CH2]C(=O)Oc1ccc(S(C)(=O)=O)nc1 + hydrogen atom, [H] | 4.275
C-C: methyl radical, [CH3] + CS(=O)(=O)c1ccc(O[C]=O)cn1 | 4.113
C-O: acetyl radical, C[C]=O + CS(=O)(=O)c1ccc([O])cn1 | 3.402
C-S: CC(=O)Oc1cc[c]nc1 + C[S](=O)=O | 3.344
C-S: CC(=O)Oc1ccc([S](=O)=O)nc1 + methyl radical, [CH3] | 3.170